Acidities (computed, gas phase, 298.15 K, ±2 kJ/mol):

NC(=O)C1CCN(Cl)CC1

ion formed	atom	deprotonation enthalpy (kJ/mol)
[NH-]C(=O)C1CCN(Cl)CC1	N	1474.8
NC(=O)[C-]1CCN(Cl)CC1	C	1537.2

NC(=O)C1CCN(F)CC1

ion formed	atom	deprotonation enthalpy (kJ/mol)
[NH-]C(=O)C1CCN(F)CC1	N	1469.8
NC(=O)[C-]1CCN(F)CC1	C	1532.0

NC(=O)C1CCNCC1

ion formed	atom	deprotonation enthalpy (kJ/mol)
[NH-]C(=O)C1CCNCC1	N	1497.9
NC(=O)[C-]1CCNCC1	C	1561.3
NC(=O)C1CC[N-]CC1	N	1608.6

NC(=O)N1CCC(C(F)(F)F)CC1

ion formed	atom	deprotonation enthalpy (kJ/mol)
[NH-]C(=O)N1CCC(C(F)(F)F)CC1	N	1480.7